**Conformers (calculated, isolated molecules, atoms numbered as in the SMILES, hydrogens last, machine-learned potential, ±0.004 eV)**

C#CC/C=C(\C(C)=O)C1CC1

conformer: shape | ΔE (eV)
1: C2-C3-C4-C5 -161°; C4-C5-C6-C7 161°; C4-C5-C9-C10 34° | 0.000
2: C2-C3-C4-C5 -156°; C4-C5-C6-C7 160°; C4-C5-C9-C10 -24° | 0.001
3: C2-C3-C4-C5 -149°; C4-C5-C6-C7 156°; C4-C5-C9-C10 -20° | 0.002
4: C2-C3-C4-C5 -125°; C4-C5-C6-C7 -152°; C4-C5-C9-C10 -37° | 0.041

C#C[C@H]1CC(=O)N(N(C)C)C1

1: C5-N7-N8-C9 -69° | 0.000
2: C5-N7-N8-C9 69° | 0.025
3: C5-N7-N8-C9 93° | 0.118
4: C5-N7-N8-C9 -105° | 0.151

C=C[C@H](CCl)N/C=C/C(C)(C)C

1: C1-C2-C3-C4 -97°; C2-C3-C4-Cl5 180°; C2-C3-N6-C7 -78°; C3-N6-C7-C8 13°; C7-C8-C9-C10 -119° | 0.000
2: C1-C2-C3-C4 -113°; C2-C3-C4-Cl5 178°; C2-C3-N6-C7 -66°; C3-N6-C7-C8 -141°; C7-C8-C9-C10 -124° | 0.012
3: C1-C2-C3-C4 136°; C2-C3-C4-Cl5 70°; C2-C3-N6-C7 -167°; C3-N6-C7-C8 15°; C7-C8-C9-C10 -116° | 0.029
4: C1-C2-C3-C4 -116°; C2-C3-C4-Cl5 75°; C2-C3-N6-C7 -155°; C3-N6-C7-C8 -13°; C7-C8-C9-C10 -125° | 0.033
5: C1-C2-C3-C4 0°; C2-C3-C4-Cl5 176°; C2-C3-N6-C7 67°; C3-N6-C7-C8 136°; C7-C8-C9-C10 4° | 0.054

C=C[C@H](CCl)N/C=C\C(C)(C)C

1: C1-C2-C3-C4 -119°; C2-C3-C4-Cl5 -65°; C2-C3-N6-C7 -62°; C3-N6-C7-C8 151°; C7-C8-C9-C10 -62° | 0.000
2: C1-C2-C3-C4 -3°; C2-C3-C4-Cl5 174°; C2-C3-N6-C7 62°; C3-N6-C7-C8 155°; C7-C8-C9-C10 176° | 0.033
3: C1-C2-C3-C4 129°; C2-C3-C4-Cl5 61°; C2-C3-N6-C7 -81°; C3-N6-C7-C8 160°; C7-C8-C9-C10 59° | 0.041
4: C1-C2-C3-C4 -6°; C2-C3-C4-Cl5 -69°; C2-C3-N6-C7 -67°; C3-N6-C7-C8 146°; C7-C8-C9-C10 180° | 0.051
5: C1-C2-C3-C4 130°; C2-C3-C4-Cl5 173°; C2-C3-N6-C7 -147°; C3-N6-C7-C8 -158°; C7-C8-C9-C10 -179° | 0.076

O=C(O)c1c[nH]c(S)n1

1: O1-C2-O3-H10 180°; O1-C2-C4-C5 0°; N6-C7-S8-H13 179°; hydrogen bond O3-H···N9 2.11 Å | 0.000
2: O1-C2-O3-H10 180°; O1-C2-C4-C5 0°; N6-C7-S8-H13 1°; hydrogen bond O3-H···N9 2.11 Å | 0.057
3: O1-C2-O3-H10 0°; O1-C2-C4-C5 0°; N6-C7-S8-H13 -180° | 0.067
4: O1-C2-O3-H10 0°; O1-C2-C4-C5 180°; N6-C7-S8-H13 180° | 0.091
5: O1-C2-O3-H10 0°; O1-C2-C4-C5 0°; N6-C7-S8-H13 1° | 0.136

13
O=C(O)c1c[nH]c(S)n1 conformer 1, 0.000 eV
O -3.0021 0.1117 -0.6809
C -1.9046 -0.3111 -0.9227
O -1.6652 -1.1549 -1.9388
C -0.7009 0.0380 -0.1465
C -0.6064 0.8614 0.9353
N 0.7230 0.8437 1.2784
C 1.3637 0.0218 0.4003
S 3.0844 -0.2593 0.5141
N 0.5359 -0.4848 -0.4771
H -0.7168 -1.3517 -1.9343
H -1.3448 1.4329 1.4644
H 1.1475 1.3448 2.0380
H 3.0861 -1.0924 -0.5301

13
O=C(O)c1c[nH]c(S)n1 conformer 2, 0.057 eV
O 0.8752 1.6065 2.5462
C 1.0759 0.6415 1.8602
O 2.0423 -0.2485 2.1323
C 0.2972 0.3178 0.6504
C -0.7440 1.0088 0.1062
N -1.1065 0.2867 -1.0049
C -0.2782 -0.7937 -1.0807
S -0.3310 -2.0260 -2.3181
N 0.5830 -0.8081 -0.0971
H 2.0100 -0.9315 1.4455
H -1.2353 1.9148 0.4064
H -1.8489 0.5125 -1.6410
H -1.3397 -1.4807 -3.0055

13
O=C(O)c1c[nH]c(S)n1 conformer 3, 0.067 eV
O -1.9649 -2.0708 0.5462
C -0.8925 -1.5853 0.8165
O -0.0856 -2.0725 1.7709
C -0.3429 -0.4086 0.1367
C -0.9752 0.2629 -0.8721
N -0.1229 1.2793 -1.2120
C 0.9717 1.1754 -0.4010
S 2.2979 2.3080 -0.5252
N 0.8780 0.1697 0.4264
H -0.5531 -2.8316 2.1410
H -1.9223 0.1002 -1.3508
H -0.2741 1.9706 -1.9239
H 2.9860 1.7027 0.4472

13
O=C(O)c1c[nH]c(S)n1 conformer 4, 0.091 eV
O 2.8036 -0.5238 -0.0615
C 1.9182 0.1714 -0.4781
O 2.1302 1.1876 -1.3515
C 0.4963 0.0595 -0.1361
C -0.5285 0.8417 -0.5940
N -1.6538 0.3451 0.0104
C -1.2583 -0.7012 0.7957
S -2.4131 -1.6104 1.7422
N 0.0292 -0.9042 0.7346
H 3.0801 1.1901 -1.5201
H -0.5468 1.6740 -1.2716
H -2.5914 0.6854 -0.1028
H -1.4658 -2.4152 2.2328

CO/C(CF)=N/Cc1ccc(C#N)cc1

1: C1-O2-C3-C4 177°; O2-C3-C4-F5 131°; C3-N6-C7-C8 -151°; N6-C7-C8-C9 168° | 0.000
2: C1-O2-C3-C4 178°; O2-C3-C4-F5 129°; C3-N6-C7-C8 109°; N6-C7-C8-C9 -129° | 0.012
3: C1-O2-C3-C4 175°; O2-C3-C4-F5 141°; C3-N6-C7-C8 -66°; N6-C7-C8-C9 127° | 0.027
4: C1-O2-C3-C4 179°; O2-C3-C4-F5 31°; C3-N6-C7-C8 -72°; N6-C7-C8-C9 -39° | 0.084